Conformers (calculated, isolated molecules, atoms numbered as in the SMILES, hydrogens last, ±0.004 eV)

NS(=O)(=O)[C@@H]1CC[C@H]2CNCC[C@H](NO)[C@@H]21:

conformer: shape | energy above the lowest (eV)
- 1: H17-N1-S2-O3 163°; N1-S2-C5-C6 -164°; C12-C13-N14-O15 -59°; C13-N14-O15-H34 -103°; hydrogen bond O15-H···O4 1.86 Å | 0.000
- 2: H17-N1-S2-O3 -171°; N1-S2-C5-C6 -166°; C12-C13-N14-O15 -59°; C13-N14-O15-H34 -103°; hydrogen bond O15-H···O3 1.86 Å | 0.003
- 3: H17-N1-S2-O3 -56°; N1-S2-C5-C6 65°; C12-C13-N14-O15 88°; C13-N14-O15-H34 88°; hydrogen bond O15-H···O3 2.05 Å | 0.049
- 4: H17-N1-S2-O3 -171°; N1-S2-C5-C6 -168°; C12-C13-N14-O15 -61°; C13-N14-O15-H34 -104°; hydrogen bond O15-H···O3 1.89 Å | 0.093
- 5: H17-N1-S2-O3 -101°; N1-S2-C5-C6 171°; C12-C13-N14-O15 -69°; C13-N14-O15-H34 -119°; hydrogen bond O15-H···O3 1.88 Å | 0.110

C=C(CO/C=C/[S@@](C)=O)C(C)(C)C:

- 1: C1-C2-C3-O4 -14°; C2-C3-O4-C5 -79°; C3-O4-C5-C6 2°; C5-C6-S7-C8 -117°; C1-C2-C10-C11 -131° | 0.000
- 2: C1-C2-C3-O4 14°; C2-C3-O4-C5 81°; C3-O4-C5-C6 -5°; C5-C6-S7-C8 -117°; C1-C2-C10-C11 11° | 0.005
- 3: C1-C2-C3-O4 -125°; C2-C3-O4-C5 -177°; C3-O4-C5-C6 -1°; C5-C6-S7-C8 -117°; C1-C2-C10-C11 98° | 0.008
- 4: C1-C2-C3-O4 -12°; C2-C3-O4-C5 -180°; C3-O4-C5-C6 0°; C5-C6-S7-C8 -116°; C1-C2-C10-C11 -12° | 0.014
- 5: C1-C2-C3-O4 14°; C2-C3-O4-C5 76°; C3-O4-C5-C6 -175°; C5-C6-S7-C8 -116°; C1-C2-C10-C11 12° | 0.036

C=C(CO/C=C\[S@@](C)=O)C(C)(C)C:

- 1: C1-C2-C3-O4 123°; C2-C3-O4-C5 -71°; C3-O4-C5-C6 169°; C5-C6-S7-C8 80°; C1-C2-C10-C11 140° | 0.000
- 2: C1-C2-C3-O4 107°; C2-C3-O4-C5 -67°; C3-O4-C5-C6 164°; C5-C6-S7-C8 79°; C1-C2-C10-C11 112° | 0.016
- 3: C1-C2-C3-O4 -124°; C2-C3-O4-C5 71°; C3-O4-C5-C6 168°; C5-C6-S7-C8 88°; C1-C2-C10-C11 -22° | 0.026